Reaction enthalpies from bond strengths, computed (gas phase, 298.15 K, bond dissociation enthalpies in kJ/mol, ±2 kJ/mol):

C=C(C=CBr)C(F)(F)F + chlorine, ClCl → ClC=CBr + C=C(Cl)C(F)(F)F
Broken: C-C in C=C(C=CBr)C(F)(F)F 482.5, Cl-Cl in chlorine, ClCl 242.0
Formed: C-Cl in ClC=CBr 387.0, C-Cl in C=C(Cl)C(F)(F)F 393.8
ΔH = 724.5 - 780.8 = -56.3 kJ/mol

CC(C)(C)C(C)(C)CCN + hydrogen fluoride, F → NCF + CC(C)(C)C(C)(C)C
Broken: C-C in CC(C)(C)C(C)(C)CCN 333.1, F-H in hydrogen fluoride, F 570.3
Formed: C-F in NCF 475.2, C-H in CC(C)(C)C(C)(C)C 424.5
ΔH = 903.4 - 899.7 = 3.7 kJ/mol

Cc1cc(S)c(Br)s1 + chlorine, ClCl → Cc1sc(Br)c(S)c1Cl + hydrogen chloride, Cl
Broken: C-H in Cc1cc(S)c(Br)s1 484.2, Cl-Cl in chlorine, ClCl 242.0
Formed: C-Cl in Cc1sc(Br)c(S)c1Cl 412.7, H-Cl in hydrogen chloride, Cl 431.1
ΔH = 726.2 - 843.8 = -117.6 kJ/mol

CC(=O)Oc1cocc1N(C)C + hydrogen, [H][H] → methane, C + CN(C)c1cocc1OC=O
Broken: C-C in CC(=O)Oc1cocc1N(C)C 397.1, H-H in hydrogen, [H][H] 435.4
Formed: C-H in methane, C 438.0, C-H in CN(C)c1cocc1OC=O 415.9
ΔH = 832.5 - 853.9 = -21.4 kJ/mol

NCCCc1cccc(C=O)c1 + ammonia, N → NCCCc1cccc(C(N)=O)c1 + hydrogen, [H][H]
Broken: C-H in NCCCc1cccc(C=O)c1 380.1, N-H in ammonia, N 448.6
Formed: C-N in NCCCc1cccc(C(N)=O)c1 409.2, H-H in hydrogen, [H][H] 435.4
ΔH = 828.7 - 844.6 = -15.9 kJ/mol